Bond strengths of CC(C)BC[Si](C)(C)C (computed, gas phase, 298.15 K, some bonds left out, ±0.02 eV):

bond	radicals formed	bond dissociation enthalpy (eV)
C-C	methyl radical ([CH3]) + C[CH]BC[Si](C)(C)C	3.346
C-H	C[C](C)BC[Si](C)(C)C + hydrogen atom ([H])	3.668
C-Si	[CH2]BC(C)C + C[Si](C)C	3.888
C-Si	CC(C)BC[Si](C)C + methyl radical ([CH3])	3.974
C-B	isopropyl radical (C[CH]C) + [BH]C[Si](C)(C)C	4.231
C-H	CC(C)B[CH][Si](C)(C)C + hydrogen atom ([H])	4.247
C-H	[CH2][Si](C)(C)CBC(C)C + hydrogen atom ([H])	4.395
B-H	CC(C)[B]C[Si](C)(C)C + hydrogen atom ([H])	4.495
C-B	[BH]C(C)C + [CH2][Si](C)(C)C	4.640